Calculated conformers (isolated molecules, atoms numbered as in the SMILES, hydrogens last, ±0.1 kcal/mol):

**N=C(CC(N)=O)C(F)(F)F**

{"conformer": "1", "shape": "N1-C2-C3-C4 -21°; C2-C3-C4-N5 25°; C3-C4-N5-H14 -14°; N1-C2-C7-F8 -3°; hydrogen bond N5-H···N1 2.00 Å", "relative_energy_kcal_per_mol": 0.00}
{"conformer": "2", "shape": "N1-C2-C3-C4 26°; C2-C3-C4-N5 131°; C3-C4-N5-H14 -3°; N1-C2-C7-F8 126°; hydrogen bond N1-H···O6 2.06 Å", "relative_energy_kcal_per_mol": 1.40}
{"conformer": "3", "shape": "N1-C2-C3-C4 100°; C2-C3-C4-N5 162°; C3-C4-N5-H14 178°; N1-C2-C7-F8 108°", "relative_energy_kcal_per_mol": 2.69}

15
N=C(CC(N)=O)C(F)(F)F conformer 1, 0.00 kcal/mol
N 1.583 0.093 -0.023
C 0.429 0.373 -0.466
C -0.861 0.060 0.235
C -0.918 -1.023 1.309
N 0.225 -1.304 1.967
O -1.991 -1.534 1.565
C 0.240 1.112 -1.788
F 1.405 1.455 -2.335
F -0.413 0.349 -2.666
F -0.471 2.226 -1.608
H 2.312 0.421 -0.653
H -1.622 -0.202 -0.499
H -1.212 0.982 0.705
H 1.104 -0.964 1.612
H 0.189 -2.043 2.646

15
N=C(CC(N)=O)C(F)(F)F conformer 2, 1.40 kcal/mol
N -0.220 1.887 -0.712
C 0.260 1.040 0.091
C -0.294 -0.318 0.479
C -1.171 -0.917 -0.600
N -0.893 -2.200 -0.931
O -2.073 -0.287 -1.121
C 1.553 1.388 0.807
F 1.386 1.264 2.134
F 2.521 0.523 0.458
F 1.982 2.606 0.557
H -1.087 1.523 -1.113
H 0.523 -0.984 0.750
H -0.911 -0.188 1.370
H -0.126 -2.700 -0.527
H -1.451 -2.638 -1.641

15
N=C(CC(N)=O)C(F)(F)F conformer 3, 2.69 kcal/mol
N -0.154 1.885 -1.268
C -0.447 0.795 -0.697
C 0.546 -0.321 -0.588
C 1.193 -0.346 0.794
N 1.796 -1.521 1.108
O 1.193 0.615 1.530
C -1.827 0.504 -0.125
F -2.453 -0.396 -0.901
F -1.761 -0.012 1.100
F -2.589 1.593 -0.078
H -0.937 2.536 -1.234
H 1.328 -0.142 -1.324
H 0.076 -1.281 -0.805
H 2.267 -1.593 1.991
H 1.769 -2.314 0.497

**O=C=C(CO)CCF**

{"conformer": "1", "shape": "C2-C3-C4-O5 98°; C3-C4-O5-H11 63°; C2-C3-C6-C7 -109°; C3-C6-C7-F8 -66°", "relative_energy_kcal_per_mol": 0.00}
{"conformer": "2", "shape": "C2-C3-C4-O5 -110°; C3-C4-O5-H11 56°; C2-C3-C6-C7 107°; C3-C6-C7-F8 -62°", "relative_energy_kcal_per_mol": 0.70}
{"conformer": "3", "shape": "C2-C3-C4-O5 123°; C3-C4-O5-H11 79°; C2-C3-C6-C7 131°; C3-C6-C7-F8 68°", "relative_energy_kcal_per_mol": 1.18}
{"conformer": "4", "shape": "C2-C3-C4-O5 111°; C3-C4-O5-H11 174°; C2-C3-C6-C7 -99°; C3-C6-C7-F8 -179°", "relative_energy_kcal_per_mol": 1.84}
{"conformer": "5", "shape": "C2-C3-C4-O5 112°; C3-C4-O5-H11 171°; C2-C3-C6-C7 -80°; C3-C6-C7-F8 67°", "relative_energy_kcal_per_mol": 1.99}

15
O=C=C(CO)CCF conformer 1, 0.00 kcal/mol
O -1.340 -0.374 2.903
C -0.879 -0.414 1.835
C -0.361 -0.485 0.628
C -1.254 -0.937 -0.504
O -1.805 0.111 -1.276
C 1.084 -0.109 0.414
C 1.294 1.183 -0.342
F 0.842 1.041 -1.659
H -2.102 -1.492 -0.110
H -0.674 -1.618 -1.136
H -1.075 0.571 -1.699
H 1.591 -0.911 -0.128
H 1.594 -0.007 1.374
H 0.736 2.005 0.102
H 2.351 1.436 -0.402

15
O=C=C(CO)CCF conformer 2, 0.70 kcal/mol
O 1.982 2.221 -0.947
C 1.411 1.299 -0.528
C 0.790 0.243 -0.046
C 1.000 -1.079 -0.727
O -0.150 -1.538 -1.429
C -0.150 0.386 1.125
C -1.613 0.267 0.749
F -1.946 1.283 -0.138
H 1.197 -1.846 0.021
H 1.865 -1.030 -1.391
H -0.402 -0.853 -2.053
H 0.008 1.343 1.622
H 0.073 -0.396 1.856
H -1.820 -0.680 0.258
H -2.245 0.380 1.629

15
O=C=C(CO)CCF conformer 3, 1.18 kcal/mol
O -2.988 1.472 -0.213
C -1.918 1.028 -0.084
C -0.706 0.535 0.040
C 0.476 1.475 -0.056
O 1.292 1.430 1.098
C -0.516 -0.925 0.368
C 0.466 -1.625 -0.542
F 1.756 -1.137 -0.301
H 0.125 2.500 -0.157
H 1.068 1.234 -0.941
H 1.834 0.641 1.027
H -0.162 -1.033 1.396
H -1.468 -1.453 0.303
H 0.493 -2.695 -0.344
H 0.247 -1.447 -1.594

15
O=C=C(CO)CCF conformer 4, 1.84 kcal/mol
O -3.146 -0.349 0.068
C -2.000 -0.299 -0.119
C -0.704 -0.267 -0.351
C -0.211 0.562 -1.493
O 0.501 1.686 -0.979
C 0.249 -1.021 0.544
C 0.892 -0.120 1.580
F 1.768 -0.875 2.351
H -1.049 0.887 -2.113
H 0.455 -0.049 -2.110
H 0.885 2.162 -1.719
H 1.030 -1.469 -0.074
H -0.262 -1.835 1.057
H 0.139 0.301 2.245
H 1.453 0.685 1.114